## Computed conformers of O=[N+]([O-])[C@H]1CCC[C@H]2ONC[C@@H]2[C@@H]1OCc1nnno1 (gas phase, atoms numbered as in the SMILES, hydrogens last, from a machine-learned potential, ±0.1 kcal/mol)

conformer	shape	energy above the lowest (kcal/mol)
1	O1-N2-C4-C5 -95°; C12-C13-O14-C15 121°; C13-O14-C15-C16 -73°; O14-C15-C16-N17 92°	0.00
2	O1-N2-C4-C5 -98°; C12-C13-O14-C15 123°; C13-O14-C15-C16 -75°; O14-C15-C16-N17 -101°	0.71
3	O1-N2-C4-C5 -45°; C12-C13-O14-C15 105°; C13-O14-C15-C16 76°; O14-C15-C16-N17 -92°	1.21
4	O1-N2-C4-C5 -107°; C12-C13-O14-C15 102°; C13-O14-C15-C16 -176°; O14-C15-C16-N17 120°	1.39
5	O1-N2-C4-C5 -73°; C12-C13-O14-C15 164°; C13-O14-C15-C16 -175°; O14-C15-C16-N17 122°	1.77